# Geometry and vibrations, calculated (isolated molecules, Å, at the energy minimum)

## NCN1[C@@H](CCO)C[C@@H]2CCO[C@@]21O, C9H18N2O3

32
C9H18N2O3
C 0.837 -0.976 0.473
H -1.340 2.516 -1.247
H -0.606 -0.776 2.552
C 0.180 -2.456 -1.210
H 0.776 3.238 -0.155
H -3.028 -0.925 1.759
H 0.473 1.833 1.722
C 1.550 -0.561 -0.833
H 0.132 -3.529 -1.377
C -1.072 2.117 -0.264
O 1.646 -1.191 1.588
H 1.344 1.556 -1.213
C 0.754 0.651 -1.340
H 1.862 -2.127 1.588
C 1.460 -1.808 -1.710
N -0.069 0.091 0.780
H -0.707 -1.989 -1.647
H 2.578 -0.294 -0.607
N -2.224 -0.968 1.150
H 2.303 -2.472 -1.517
H 1.439 -1.578 -2.774
H -2.000 2.046 0.307
H 0.503 0.567 -2.397
H -1.496 0.693 2.151
O 0.204 -2.238 0.199
H -1.301 0.111 -0.929
H -1.973 -1.939 1.023
O 0.163 2.748 1.760
H -0.629 4.079 0.472
C -0.508 0.714 -0.475
C -0.143 3.106 0.425
C -1.108 -0.239 1.744

Harmonic vibrations (cm^-1): 10, 58, 75, 125, 148, 188, 205, 247, 275, 279, 290, 300, 318, 379, 419, 442, 486, 556, 562, 596, 626, 642, 666, 680, 773, 826, 863, 866, 879, 903, 922, 948, 960, 988, 1005, 1029, 1049, 1063, 1074, 1087, 1112, 1124, 1145, 1150, 1184, 1214, 1227, 1231, 1248, 1257, 1282, 1291, 1294, 1328, 1342, 1351, 1360, 1373, 1384, 1392, 1396, 1410, 1426, 1448, 1465, 1481, 1493, 1503, 1523, 1527, 1535, 1640, 3002, 3010, 3028, 3032, 3048, 3061, 3065, 3078, 3088, 3106, 3109, 3113, 3119, 3126, 3516, 3609, 3698, 3837
Zero-point energy: 178.1 kcal/mol
Entropy at 298.15 K (vibrations below 60 cm^-1 counted as 60): 478.6 J/(mol K)
Rotational constants (GHz): 1.048, 0.584, 0.516

## NCN1[C@@H](CCO)C[C@@H]2CCO[C@]21O, C9H18N2O3

32
C9H18N2O3
H -0.690 -1.929 -2.431
H 0.344 -0.281 2.874
C -0.580 -0.842 2.687
O 1.276 -0.625 -1.669
H -0.964 -1.157 3.656
H -2.656 -1.042 -0.469
H 2.841 0.379 -2.609
H -0.025 2.555 0.371
C 2.454 1.228 -0.607
H -1.919 1.269 0.259
H 0.366 1.786 1.916
C 0.406 0.210 -0.976
N -1.526 -2.051 -1.874
O -0.009 1.261 -1.848
C -1.600 0.052 1.997
H -0.051 0.886 -2.732
H -1.888 0.861 2.673
H 2.297 2.167 -1.131
H 3.343 1.305 0.013
H -2.110 -0.060 -1.826
H -1.332 -2.810 -1.234
C 1.212 0.796 0.148
O -0.306 -2.020 1.951
H 1.480 -0.060 0.773
C -1.812 -0.849 -1.129
C 0.146 1.602 0.866
C -1.108 0.678 0.696
H 3.291 -0.700 -1.275
C 2.573 0.047 -1.609
H -0.247 -1.733 1.026
H -2.500 -0.538 1.804
N -0.705 -0.387 -0.289

Harmonic vibrations (cm^-1): 47, 73, 92, 112, 141, 166, 201, 227, 240, 273, 288, 294, 344, 368, 390, 459, 493, 507, 562, 593, 619, 680, 703, 717, 782, 809, 843, 871, 894, 927, 934, 947, 961, 962, 971, 1013, 1035, 1065, 1086, 1107, 1119, 1134, 1146, 1157, 1169, 1199, 1226, 1233, 1244, 1248, 1258, 1278, 1296, 1307, 1325, 1353, 1366, 1373, 1383, 1402, 1405, 1426, 1428, 1440, 1472, 1496, 1499, 1505, 1518, 1528, 1529, 1684, 2983, 3008, 3024, 3032, 3049, 3072, 3076, 3079, 3084, 3088, 3105, 3120, 3130, 3146, 3507, 3587, 3601, 3834
Zero-point energy: 177.9 kcal/mol
Entropy at 298.15 K (vibrations below 60 cm^-1 counted as 60): 479.6 J/(mol K)
Rotational constants (GHz): 0.926, 0.639, 0.523

## NC[N@@]1[C@@H]2[C@@H](C(F)F)[C@H]3CCN[C@@H]3[C@@]21Oc1ccc(CNN)cc1, C16H23F2N5O

47
C16H23F2N5O
N -1.805 5.540 0.150
H -1.362 0.316 0.259
C -2.020 4.748 -1.064
C 0.644 -2.607 1.525
C 1.213 -3.434 0.368
H -0.175 6.629 -0.101
C -1.275 3.438 -1.109
H 1.892 -0.888 1.173
C -0.106 3.295 -1.856
O 0.916 -0.107 -1.159
C 0.524 -1.172 -0.358
F 3.427 -2.580 0.473
H 2.146 -2.478 3.082
H -0.434 -2.769 1.497
F 3.083 -4.415 -0.660
C 1.063 -2.553 2.983
H 0.246 4.124 -2.457
C 0.378 -1.225 3.413
C -1.010 1.145 -0.339
H -0.977 -3.684 -2.893
C 2.689 -3.723 0.446
C 0.611 2.106 -1.852
C 0.826 -1.151 1.123
H -2.346 -3.418 -2.055
H -0.543 -1.425 3.958
C -1.709 2.347 -0.357
N -0.548 -2.064 -0.787
N -0.436 5.813 0.435
H -2.162 5.032 0.948
H 0.158 5.043 0.132
H -1.897 -1.064 -1.995
C -1.119 -1.814 -2.120
N 0.047 -0.484 2.156
H 1.308 -2.693 -1.790
H 2.963 -4.312 1.321
H 0.299 0.490 2.244
H -0.372 -1.415 -2.811
H -3.095 4.573 -1.135
C 0.853 -2.544 -0.819
H -1.730 5.365 -1.916
H 0.719 -4.406 0.295
N -1.694 -2.997 -2.704
H 0.717 -3.394 3.581
H -2.617 2.430 0.229
H 1.517 1.991 -2.430
C 0.157 1.035 -1.091
H 1.033 -0.643 4.064

Harmonic vibrations (cm^-1): 18, 27, 48, 59, 64, 68, 82, 92, 102, 131, 133, 145, 164, 172, 206, 238, 270, 273, 292, 326, 338, 346, 359, 390, 396, 424, 444, 455, 486, 524, 526, 542, 575, 609, 615, 642, 682, 702, 729, 760, 774, 795, 818, 824, 842, 847, 860, 862, 867, 891, 924, 925, 925, 930, 956, 965, 971, 982, 1011, 1019, 1034, 1038, 1050, 1071, 1084, 1092, 1111, 1129, 1131, 1140, 1147, 1150, 1163, 1188, 1197, 1203, 1230, 1233, 1238, 1256, 1266, 1268, 1278, 1289, 1303, 1311, 1328, 1334, 1343, 1351, 1360, 1367, 1376, 1392, 1396, 1406, 1411, 1420, 1431, 1440, 1442, 1457, 1478, 1507, 1517, 1518, 1531, 1550, 1631, 1659, 1672, 1679, 2982, 3039, 3040, 3043, 3053, 3061, 3074, 3086, 3092, 3094, 3106, 3118, 3164, 3165, 3171, 3201, 3205, 3424, 3504, 3522, 3543, 3561, 3590
Zero-point energy: 248.6 kcal/mol
Entropy at 298.15 K (vibrations below 60 cm^-1 counted as 60): 657.1 J/(mol K)
Rotational constants (GHz): 0.416, 0.127, 0.115

## NCN1C[C@@H](S)[C@@H]2CCCC[C@@H]21, C9H18N2S

30
C9H18N2S
C 1.895 -0.031 -0.267
H 0.226 1.688 0.842
H 2.273 -0.465 3.404
N 1.424 1.090 -2.994
H -2.691 -2.290 0.401
H -2.612 -1.064 1.656
H 2.368 -0.756 -0.927
N 0.604 0.406 -0.800
H -2.120 1.362 1.026
C -2.175 -1.378 0.703
H -0.158 -0.152 2.341
C -1.668 0.996 0.099
H 1.306 2.322 -1.341
H -0.245 1.830 -2.036
C -2.381 -0.279 -0.333
S 2.627 0.255 2.332
C 0.751 1.476 -1.776
H -1.805 1.787 -0.639
H 2.394 0.866 -2.816
H 1.847 -1.683 1.170
C -0.188 0.776 0.378
H 2.583 0.825 -0.167
H -3.444 -0.078 -0.471
H -0.526 -2.441 1.628
C 0.086 -0.407 1.309
H -0.281 -2.019 -0.061
H -1.984 -0.612 -1.294
C 1.593 -0.626 1.124
C -0.688 -1.656 0.886
H 0.989 0.261 -3.378

Harmonic vibrations (cm^-1): 32, 71, 113, 129, 187, 231, 239, 263, 280, 307, 356, 368, 391, 420, 476, 505, 583, 637, 671, 777, 800, 812, 857, 877, 882, 907, 926, 928, 951, 971, 997, 1047, 1055, 1064, 1093, 1099, 1114, 1137, 1162, 1174, 1203, 1209, 1238, 1254, 1262, 1271, 1291, 1307, 1312, 1345, 1356, 1373, 1380, 1381, 1391, 1397, 1405, 1415, 1425, 1483, 1491, 1494, 1503, 1507, 1520, 1669, 2694, 2915, 2927, 2948, 3016, 3028, 3029, 3038, 3059, 3074, 3076, 3079, 3080, 3088, 3096, 3103, 3508, 3596
Zero-point energy: 168.9 kcal/mol
Entropy at 298.15 K (vibrations below 60 cm^-1 counted as 60): 450.8 J/(mol K)
Rotational constants (GHz): 0.901, 0.744, 0.480

## NCN1C[C@@H](S)[C@@H]2CCCC[C@H]21, C9H18N2S

30
C9H18N2S
C 0.042 0.226 -2.697
H -3.010 -1.397 2.134
H 2.249 -1.756 2.160
H -0.391 0.983 2.581
C -2.337 0.246 1.169
C -0.349 0.243 -0.254
H -0.819 -1.395 -1.535
C -0.076 0.066 2.063
H 1.566 1.340 1.429
H -2.896 0.096 0.247
C 1.310 0.278 1.413
H 1.662 -1.178 -2.517
H 2.121 0.340 -3.266
H -0.399 1.349 -0.294
S 2.698 -0.499 2.273
H -2.627 -0.176 3.138
H -0.080 1.311 -2.764
C 1.520 -0.095 -2.467
C 2.009 0.401 -1.104
N -0.991 -0.261 0.956
H -0.282 -0.185 -3.654
N -3.054 -0.393 2.248
H 1.132 -1.252 -0.067
H 3.043 0.099 -0.929
H -2.318 1.327 1.378
H -1.891 -0.015 -1.759
C -0.856 -0.303 -1.574
H -0.056 -0.737 2.798
H 1.980 1.495 -1.074
C 1.099 -0.157 -0.031

Harmonic vibrations (cm^-1): 28, 82, 104, 140, 166, 208, 236, 267, 281, 323, 334, 345, 417, 445, 466, 483, 503, 563, 617, 753, 807, 842, 857, 883, 898, 903, 928, 940, 960, 971, 1010, 1045, 1073, 1083, 1112, 1122, 1135, 1143, 1152, 1182, 1206, 1224, 1234, 1252, 1266, 1272, 1292, 1306, 1316, 1337, 1350, 1364, 1375, 1376, 1385, 1399, 1410, 1415, 1423, 1491, 1492, 1497, 1504, 1507, 1524, 1669, 2691, 2871, 2946, 2960, 3006, 3017, 3021, 3027, 3032, 3056, 3079, 3080, 3081, 3082, 3086, 3096, 3506, 3593
Zero-point energy: 168.6 kcal/mol
Entropy at 298.15 K (vibrations below 60 cm^-1 counted as 60): 453.6 J/(mol K)
Rotational constants (GHz): 0.822, 0.757, 0.416

## NCN1C[C@@H](S)[C@H]2CCCC[C@@H]21, C9H18N2S

30
C9H18N2S
C 1.565 2.300 0.117
H -1.233 0.014 2.706
H -0.786 -3.331 -0.920
H 1.707 2.366 -2.037
H 0.122 -2.409 -1.910
H 2.034 0.553 1.299
H -1.717 -0.975 -2.387
C -1.699 -1.571 -1.475
C 1.253 1.315 1.247
H -0.640 1.671 -1.535
H -2.707 -1.953 -1.317
N -0.823 -2.707 -1.714
H 2.548 2.748 0.272
C 1.512 1.629 -1.257
H 0.721 -0.792 -0.379
H -2.580 -1.280 1.267
S 0.586 -1.532 2.630
C -0.083 0.659 0.961
H 0.186 0.437 -2.483
H 0.837 3.116 0.144
H -1.181 -2.317 0.976
H -0.847 1.443 0.900
C 0.170 0.938 -1.512
H 2.311 0.885 -1.319
N -1.401 -0.672 -0.371
H 1.239 1.834 2.209
C -0.651 -0.418 1.896
H 1.183 -0.632 3.422
C -1.535 -1.276 0.956
C -0.091 -0.041 -0.386

Harmonic vibrations (cm^-1): 30, 89, 100, 154, 200, 225, 237, 284, 289, 324, 333, 372, 425, 436, 459, 511, 537, 610, 668, 697, 806, 823, 854, 864, 875, 890, 897, 923, 958, 977, 986, 1053, 1070, 1082, 1083, 1100, 1107, 1131, 1157, 1174, 1190, 1219, 1246, 1251, 1271, 1283, 1285, 1317, 1327, 1330, 1347, 1368, 1375, 1382, 1393, 1396, 1404, 1407, 1425, 1492, 1492, 1493, 1499, 1508, 1517, 1664, 2695, 2899, 2958, 3008, 3021, 3026, 3027, 3029, 3062, 3073, 3073, 3074, 3080, 3086, 3103, 3112, 3518, 3607
Zero-point energy: 168.9 kcal/mol
Entropy at 298.15 K (vibrations below 60 cm^-1 counted as 60): 447.6 J/(mol K)
Rotational constants (GHz): 0.890, 0.800, 0.494